Calculated positions (Å), displacements from the relaxed shape (Å), forces (kJ/mol/Å, ±0.9) and work on the way back, half of force times distance (kJ/mol), a distorted molecule. Atoms in the order of the SMILES, hydrogens last

**CC/C=C\C(C)C**

atom x y z dx dy dz Fx Fy Fz work
C1 2.174 -1.930 -0.340 -0.131 -0.144 0.100 886.3 689.3 -153.7 115.4
C2 1.877 -0.435 0.192 -0.120 -0.073 0.172 456.6 96.3 -1349.2 146.9
C3 0.956 0.417 -0.913 -0.147 0.065 0.035 755.3 -355.6 56.4 66.1
C4 -0.279 0.666 -0.788 -0.094 -0.003 -0.011 -36.0 324.5 -478.2 -3.8
C5 -0.876 0.459 0.400 0.165 0.049 -0.027 -807.3 -340.1 438.2 80.9
C6 -1.414 1.641 1.129 0.039 -0.086 0.048 -36.4 277.9 -255.0 18.8
C7 -2.236 -0.429 0.078 0.041 -0.036 0.051 -94.5 192.4 -293.7 12.9
H8 1.379 -2.464 -0.294 -0.013 -0.085 0.193 -435.9 -405.4 15.5 -21.6
H9 2.766 -1.754 -1.583 0.014 0.032 -0.149 -226.0 -80.9 352.5 29.1
H10 3.176 -2.066 0.299 0.177 0.212 0.058 -249.8 -111.1 -121.3 37.4
H11 1.622 -0.410 1.056 0.072 -0.023 0.043 -313.2 32.2 1005.6 -10.0
H12 2.971 0.054 0.035 0.039 -0.140 -0.078 -246.3 -68.9 79.6 3.1
H13 1.680 0.454 -1.772 0.121 -0.152 0.128 -148.8 61.7 35.0 11.5
H14 -0.748 1.290 -1.617 -0.055 0.113 -0.024 4.0 -104.1 120.5 7.4
H15 -0.481 -0.188 1.157 -0.005 -0.014 0.001 137.1 -14.2 -5.4 0.2
H16 -0.496 2.205 1.235 0.086 -0.087 -0.177 -9.9 64.4 171.4 18.4
H17 -2.185 1.476 1.860 -0.089 -0.071 -0.084 71.9 -26.5 104.1 6.6
H18 -1.985 2.385 0.449 0.022 0.039 0.076 70.0 -131.3 26.8 0.8
H19 -2.079 -1.398 -0.412 -0.078 -0.050 0.007 43.6 40.2 -24.3 2.8
H20 -3.003 -0.657 0.783 -0.093 -0.070 -0.110 10.1 18.9 161.5 10.0
H21 -2.912 0.267 -0.658 -0.043 0.106 0.045 169.2 -159.7 113.4 9.6

Sum of the work: 542.5 kJ/mol. Energy above the relaxed shape: 543.0 kJ/mol